# Conformers, computed (gas phase, atoms numbered as in the SMILES, hydrogens last, machine-learned potential, ±0.004 eV)

## CN(CC(F)(F)F)C(=O)Cc1ccc(Cl)cc1

| conformer | shape | relative energy (eV) |
| --- | --- | --- |
| 1 | C1-N2-C3-C4 75°; N2-C3-C4-F5 -64°; C1-N2-C8-O9 -177°; N2-C8-C10-C11 -68°; C8-C10-C11-C12 140° | 0.000 |
| 2 | C1-N2-C3-C4 76°; N2-C3-C4-F5 -62°; C1-N2-C8-O9 179°; N2-C8-C10-C11 84°; C8-C10-C11-C12 48° | 0.008 |
| 3 | C1-N2-C3-C4 -83°; N2-C3-C4-F5 61°; C1-N2-C8-O9 0°; N2-C8-C10-C11 77°; C8-C10-C11-C12 -136° | 0.015 |

## CC(C)CC[C@@H](CC1CC1)S(C)(=O)=O

| conformer | shape | relative energy (eV) |
| --- | --- | --- |
| 1 | C1-C2-C4-C5 -179°; C2-C4-C5-C6 -54°; C4-C5-C6-C7 173°; C5-C6-C7-C8 -67°; C6-C7-C8-C9 -146° | 0.000 |
| 2 | C1-C2-C4-C5 -174°; C2-C4-C5-C6 175°; C4-C5-C6-C7 69°; C5-C6-C7-C8 55°; C6-C7-C8-C9 -92° | 0.005 |

## COCc1ccc(S)cc1

| conformer | shape | relative energy (eV) |
| --- | --- | --- |
| 1 | C1-O2-C3-C4 -68°; O2-C3-C4-C5 -51°; C6-C7-S8-H18 -3° | 0.000 |
| 2 | C1-O2-C3-C4 178°; O2-C3-C4-C5 145°; C6-C7-S8-H18 -178° | 0.024 |
| 3 | C1-O2-C3-C4 -176°; O2-C3-C4-C5 26°; C6-C7-S8-H18 -180° | 0.025 |

## CC(=O)[C@@]12C[C@@H](OC(F)(F)F)S[C@@H]1C[C@@H](C(N)=O)CN2

| conformer | shape | relative energy (eV) |
| --- | --- | --- |
| 1 | C1-C2-C4-C5 -81°; C5-C6-O7-C8 -110°; C6-O7-C8-F9 -63°; C14-C15-C16-N17 -137°; C15-C16-N17-H31 -179°; C2 on C4 axial; C5 on C4 equatorial; S12 on C13 axial; C16 on C15 equatorial | 0.000 |
| 2 | C1-C2-C4-C5 81°; C5-C6-O7-C8 -154°; C6-O7-C8-F9 -175°; C14-C15-C16-N17 -78°; C15-C16-N17-H31 -10°; C2 on C4 axial; C5 on C4 equatorial; S12 on C13 axial; C16 on C15 equatorial | 0.016 |
| 3 | C1-C2-C4-C5 80°; C5-C6-O7-C8 -109°; C6-O7-C8-F9 58°; C14-C15-C16-N17 -84°; C15-C16-N17-H31 179°; C2 on C4 axial; C5 on C4 equatorial; S12 on C13 axial; C16 on C15 equatorial | 0.047 |
| 4 | C1-C2-C4-C5 -110°; C5-C6-O7-C8 -152°; C6-O7-C8-F9 -55°; C14-C15-C16-N17 -103°; C15-C16-N17-H31 176° | 0.063 |

## CC(=O)[C@@]12C[C@@H](OC(F)(F)F)S[C@@H]1C[C@H](C(N)=O)CN2

| conformer | shape | relative energy (eV) |
| --- | --- | --- |
| 1 | C1-C2-C4-C5 -79°; C5-C6-O7-C8 -102°; C6-O7-C8-F9 -64°; C14-C15-C16-N17 -123°; C15-C16-N17-H31 30°; C2 on C4 axial; C5 on C4 equatorial; S12 on C13 axial; C16 on C15 axial; hydrogen bond N17-H···N20 2.23 Å | 0.000 |
| 2 | C1-C2-C4-C5 48°; C5-C6-O7-C8 -153°; C6-O7-C8-F9 65°; C14-C15-C16-N17 125°; C15-C16-N17-H31 179° | 0.007 |
| 3 | C1-C2-C4-C5 73°; C5-C6-O7-C8 84°; C6-O7-C8-F9 82°; C14-C15-C16-N17 58°; C15-C16-N17-H31 -174°; C2 on C4 axial; C5 on C4 equatorial; S12 on C13 axial; C16 on C15 axial | 0.109 |
| 4 | C1-C2-C4-C5 76°; C5-C6-O7-C8 -111°; C6-O7-C8-F9 -62°; C14-C15-C16-N17 38°; C15-C16-N17-H31 -174°; C2 on C4 axial; C5 on C4 equatorial; S12 on C13 axial; C16 on C15 axial | 0.163 |

## CC(=O)[C@@]12C[C@@H](OC(F)(F)F)S[C@H]1C[C@@H](C(N)=O)CN2

| conformer | shape | relative energy (eV) |
| --- | --- | --- |
| 1 | C1-C2-C4-C5 -112°; C5-C6-O7-C8 -155°; C6-O7-C8-F9 -55°; C14-C15-C16-N17 -128°; C15-C16-N17-H31 -178°; C2 on C4 axial; C5 on C4 equatorial; S12 on C13 equatorial; C16 on C15 equatorial | 0.000 |
| 2 | C1-C2-C4-C5 -112°; C5-C6-O7-C8 -103°; C6-O7-C8-F9 -64°; C14-C15-C16-N17 -128°; C15-C16-N17-H31 -177°; C2 on C4 axial; C5 on C4 equatorial; S12 on C13 equatorial; C16 on C15 equatorial | 0.023 |
| 3 | C1-C2-C4-C5 54°; C5-C6-O7-C8 -155°; C6-O7-C8-F9 66°; C14-C15-C16-N17 55°; C15-C16-N17-H31 -180°; C2 on C4 axial; C5 on C4 equatorial; S12 on C13 equatorial; C16 on C15 equatorial | 0.047 |
| 4 | C1-C2-C4-C5 52°; C5-C6-O7-C8 -155°; C6-O7-C8-F9 -56°; C14-C15-C16-N17 -9°; C15-C16-N17-H31 176°; C2 on C4 axial; C5 on C4 equatorial; S12 on C13 equatorial; C16 on C15 equatorial | 0.048 |
| 5 | C1-C2-C4-C5 46°; C5-C6-O7-C8 -103°; C6-O7-C8-F9 58°; C14-C15-C16-N17 60°; C15-C16-N17-H31 -7°; C2 on C4 axial; C5 on C4 equatorial; S12 on C13 equatorial; C16 on C15 equatorial | 0.075 |